**Tautomers (calculated, gas phase, 298.15 K, ±0.04 eV)**

tautomer A: tautomer B, ΔH (A to B) (eV), ΔG (A to B) (eV), B at equilibrium (%)
CCC(C)(C=C(O)O)c1ccnc(C(C)n2nccn2)c1: CCC(C)(CC(=O)O)c1ccnc(C(C)n2nccn2)c1, -1.128, -1.088, >99